## Reaction enthalpies from bond strengths (calculated, gas phase, 298.15 K, bond dissociation enthalpies in kcal/mol, from a machine-learned potential, ±0.5 kcal/mol)

CSc1ccc(N)cn1 + Cl → NCl + CSc1ccccn1
Broken: N-C in CSc1ccc(N)cn1 104.0, Cl-H in Cl 103.0
Formed: N-Cl in NCl 61.3, C-H in CSc1ccccn1 114.1
ΔH = 207.0 - 175.4 = 31.6 kcal/mol